Conformers of CC#CC/N=C(\CCC)OC, calculated (gas phase, atoms numbered as in the SMILES, hydrogens last, machine-learned potential, ±0.4 kJ/mol):

conformer: shape, ΔE (kJ/mol)
- 1: C3-C4-N5-C6 78°; N5-C6-C7-C8 -130°; C6-C7-C8-C9 62°; N5-C6-O10-C11 0°, 0.0
- 2: C3-C4-N5-C6 76°; N5-C6-C7-C8 -132°; C6-C7-C8-C9 61°; N5-C6-O10-C11 0°, 0.2
- 3: C3-C4-N5-C6 75°; N5-C6-C7-C8 112°; C6-C7-C8-C9 -63°; N5-C6-O10-C11 0°, 0.7
- 4: C3-C4-N5-C6 80°; N5-C6-C7-C8 93°; C6-C7-C8-C9 178°; N5-C6-O10-C11 -1°, 1.1
- 5: C3-C4-N5-C6 -102°; N5-C6-C7-C8 74°; C6-C7-C8-C9 56°; N5-C6-O10-C11 -1°, 1.7